Computed conformers (isolated molecules, atoms numbered as in the SMILES, hydrogens last, ±0.1 kcal/mol)

C[C@@H](O[C@H]1CCc2nc([Si](C)(C)C)oc2C1)C(F)F

conformer: shape, ΔE (kcal/mol)
1: C1-C2-O3-C4 -142°; C2-O3-C4-C5 81°; N8-C9-Si10-C11 -146°; C1-C2-C17-F18 178°, 0.00
2: C1-C2-O3-C4 -106°; C2-O3-C4-C5 160°; N8-C9-Si10-C11 -131°; C1-C2-C17-F18 54°, 0.72
3: C1-C2-O3-C4 -94°; C2-O3-C4-C5 159°; N8-C9-Si10-C11 0°; C1-C2-C17-F18 54°, 0.77
4: C1-C2-O3-C4 -148°; C2-O3-C4-C5 82°; N8-C9-Si10-C11 140°; C1-C2-C17-F18 68°, 1.12

c1ccc2c(c1)CCN[C@@H]1CCCS[C@@H]21

1: N9 on C10 equatorial; C4 on C15 equatorial, 0.00
2: N9 on C10 equatorial; C4 on C15 equatorial, 0.94
3: differs in other angles, 1.14
4: differs in other angles, 2.44
5: differs in other angles, 3.44

c1ccc2c(c1)CCN[C@@H]1CCCS[C@H]21

1: N9 on C10 equatorial; C4 on C15 axial, 0.00
2: differs in other angles, 2.08
3: differs in other angles, 4.40
4: differs in other angles, 4.59
5: differs in other angles, 6.58

C=C/C=C(/C(=O)P(C)C)N(C)C

1: C1-C2-C3-C4 174°; C3-C4-C5-O6 150°; C4-C5-P7-C8 -169°; C3-C4-N10-C11 -81°, 0.00
2: C1-C2-C3-C4 -178°; C3-C4-C5-O6 36°; C4-C5-P7-C8 161°; C3-C4-N10-C11 19°, 0.20

Br[C@@H]1NCCO1

1: differs in other angles, 0.00
2: differs in other angles, 3.25

N#C[C@@](O)(CCO)Cc1cccs1

1: C2-C3-O4-H14 79°; C2-C3-C5-C6 -53°; C3-C5-C6-O7 -59°; C5-C6-O7-H19 168°; C2-C3-C8-C9 -61°; hydrogen bond O4-H···O7 1.90 Å, 0.00
2: C2-C3-O4-H14 -70°; C2-C3-C5-C6 -64°; C3-C5-C6-O7 -76°; C5-C6-O7-H19 55°; C2-C3-C8-C9 67°; hydrogen bond O7-H···O4 2.06 Å, 1.42
3: C2-C3-O4-H14 57°; C2-C3-C5-C6 -82°; C3-C5-C6-O7 39°; C5-C6-O7-H19 61°; C2-C3-C8-C9 -65°; hydrogen bond O4-H···O7 2.12 Å, 2.62
4: C2-C3-O4-H14 -71°; C2-C3-C5-C6 -177°; C3-C5-C6-O7 -79°; C5-C6-O7-H19 -178°; C2-C3-C8-C9 63°, 3.02
5: C2-C3-O4-H14 -68°; C2-C3-C5-C6 -59°; C3-C5-C6-O7 179°; C5-C6-O7-H19 74°; C2-C3-C8-C9 63°, 3.37